Calculated reaction enthalpies from bond strengths (gas phase, 298.15 K, bond dissociation enthalpies in kJ/mol, from a machine-learned potential, ±2 kJ/mol)

COC(O)C(=O)OCC#N + O → N#CO + COC(=O)C(O)OC: ΔH 62.2 kJ/mol
  broken: C-C in COC(O)C(=O)OCC#N 476.4, O-H in O 496.4
  formed: C-O in N#CO 491.9, C-H in COC(=O)C(O)OC 418.7

COC(O)C(=O)OCC(C)=O + Br → COC(O)C(=O)Br + CC(=O)CO: ΔH 43.2 kJ/mol
  broken: C-O in COC(O)C(=O)OCC(C)=O 423.0, Br-H in Br 364.7
  formed: C-Br in COC(O)C(=O)Br 293.6, O-H in CC(=O)CO 450.9

COC(O)C(=O)OCC(C)C + [H][H] → CCC + COC(=O)C(O)OC: ΔH -20.2 kJ/mol
  broken: C-C in COC(O)C(=O)OCC(C)C 374.9, H-H in [H][H] 435.4
  formed: C-H in CCC 411.8, C-H in COC(=O)C(O)OC 418.7

COC(O)C(=O)OCC(F)(F)F + S → CS + O=C(OCC(F)(F)F)C(O)O: ΔH -20.9 kJ/mol
  broken: C-O in COC(O)C(=O)OCC(F)(F)F 360.3, S-H in S 380.5
  formed: C-S in CS 311.1, O-H in O=C(OCC(F)(F)F)C(O)O 450.6